Electron affinities of radicals, computed (gas phase, 298.15 K, machine-learned potential, ±0.5 kcal/mol):

radical              anion                 electron affinity (kcal/mol)
N#C[CH]N=CCN         N#C[CH-]N=CCN         43.7
N#CCN=CC[NH]         N#CCN=CC[NH-]         35.3
[NH]C(=O)CN=CBr      [NH-]C(=O)CN=CBr      75.5
NC(=O)[CH]N=CBr      NC(=O)[CH-]N=CBr      50.9
NC(=O)[CH]N=CC(=O)O  NC(=O)[CH-]N=CC(=O)O  65.0
NC(=O)CN=CC([O])=O   NC(=O)CN=CC(=O)[O-]   94.8
[NH]C(=O)CN=CCO      [NH-]C(=O)CN=CCO      77.1
NC(=O)[CH]N=CCO      NC(=O)[CH-]N=CCO      44.1
NC(=O)CN=CC[O]       NC(=O)CN=CC[O-]       64.3
[NH]C=NCN            [NH-]C=NCN            49.6
[NH]CC=NCC(=O)O      [NH-]CC=NCC(=O)O      41.0
NCC=N[CH]C(=O)O      NCC=N[CH-]C(=O)O      48.6
NCC=NCC([O])=O       NCC=NCC(=O)[O-]       85.1